Geometry, calculated (isolated molecules, Å, at the energy minimum)

43
C13H24N3O2P
H -5.4111 -0.2628 0.1050
C -0.9525 1.8536 -1.6804
H -1.4549 1.5641 0.8085
H 1.1846 1.0228 3.1146
H 0.3086 2.2339 2.0594
C 0.6973 1.2295 2.1705
N -0.4816 -1.5838 -1.1700
O -3.6490 1.3116 1.3758
C 1.2870 0.5639 0.9369
P 2.8448 -0.3510 1.1972
C 4.0151 1.0192 0.8408
H -0.4952 -3.4128 -1.5339
C 2.9957 -1.2642 -0.3850
H -5.0433 -0.9823 1.6653
C -0.0397 0.1040 1.5128
H 3.9526 1.7681 1.6297
H 2.2420 -2.0488 -0.4411
H -1.1284 -1.1494 2.8617
N 1.0285 1.2230 -0.3416
C 0.6856 -0.3403 -2.9233
C -1.0966 0.5805 0.5018
H 0.6195 -1.4115 2.8694
H -1.9483 1.5284 -1.9813
N -2.2856 -0.2200 0.4015
C -4.6318 -0.7515 0.6852
C -0.3021 0.7894 -0.8095
H 5.0328 0.6305 0.8225
H 1.2942 0.5593 -2.9104
C -3.4877 0.2171 0.8615
H 1.0399 2.2302 -0.2342
H -0.3574 -2.0210 1.5295
H 3.7930 1.4852 -0.1202
C -0.0611 -0.4693 -1.6325
O -0.1586 -2.6581 -2.0220
H 2.8828 -0.5935 -1.2364
H -4.3374 -1.6748 0.1908
H -0.3685 2.0614 -2.5746
H 1.3183 -1.2083 -3.0824
H -2.1966 -1.1346 -0.0039
C -0.2381 -1.1978 2.2338
H -1.0590 2.7776 -1.1114
H 3.9795 -1.7319 -0.4244
H -0.0174 -0.2857 -3.7558
SMILES: CC(=O)N[C@@H]1[C@](C)(/C(C)=N/O)N[C@@]2(P(C)C)C[C@@]12C

31
C9H15N3O4
C -0.3589 -0.8396 0.8837
N 0.8664 -2.8505 -0.7524
C 0.0383 2.2011 1.5935
H 0.4812 -2.5306 1.1601
O 1.2552 -3.9486 -1.5315
C 0.8017 0.1084 0.5327
H 1.9666 -4.3361 -1.0169
O -1.0950 2.1128 1.1327
N -2.7329 0.2655 -0.5629
C 0.4284 3.3515 2.4841
H 0.2638 4.2790 1.9409
H 1.8421 1.1668 -2.0118
C -2.1180 -0.8264 -1.0693
H -1.1704 -0.2964 1.3570
C 0.2487 0.2646 -0.8977
H -0.2284 3.3522 3.3508
H 1.8945 1.4203 1.7867
C 1.2414 0.2570 -2.0389
O -0.1046 -1.9563 1.6713
N 1.0073 1.2920 1.3372
C -0.1192 -2.2405 -1.2834
O -2.6786 -1.6155 -1.8123
H 1.7364 -0.4520 0.5169
H 1.4630 3.3060 2.8157
H 1.9139 -0.5976 -1.9776
H -3.6923 0.4081 -0.8191
H -0.5683 -2.5952 -2.2056
C -0.6605 -1.0012 -0.6550
H 0.7331 0.2218 -3.0026
H -0.3875 1.1430 -0.9581
H -2.2675 0.9364 0.0319
SMILES: CC(=O)N[C@@H]1[C@@H](C)[C@](/C=N/O)(C(N)=O)[C@H]1O